## Geometry (computed, gas phase, Å, at the energy minimum)

26
C11H12N2O
C -1.403 -1.546 -0.268
C 2.340 0.687 0.017
C -1.679 -2.949 -0.687
H -3.315 -0.667 0.309
H -2.715 2.138 1.257
C 0.660 2.368 0.868
C -0.105 0.215 0.192
H 1.453 3.085 1.020
H 3.337 2.548 -0.372
N -0.113 -1.068 -0.267
H -2.759 -3.059 -0.822
H -0.973 -4.272 -2.080
C 3.476 1.654 0.235
C -1.704 1.845 1.007
H 0.700 -1.548 -0.616
C 0.968 1.105 0.362
O 2.555 -0.426 -0.440
H -1.383 -3.628 0.115
C -2.248 -0.573 0.195
H -1.199 -2.771 -2.668
C -1.440 0.568 0.505
H 4.404 1.165 -0.042
H -0.846 3.721 1.576
H 3.521 1.966 1.278
N -0.878 -3.290 -1.861
C -0.653 2.733 1.186
SMILES: CC(=O)c1cccc2cc(CN)[nH]c12

25
C11H11NO2
C -2.318 1.013 0.459
C 0.058 -3.633 0.969
C -0.250 2.340 -0.418
H 1.917 -0.034 -0.454
C 2.218 2.655 -1.143
C -2.717 -0.251 0.866
C 1.029 1.908 -0.649
H 1.922 3.685 -1.352
N 1.119 0.569 -0.340
O 1.645 -2.077 0.135
C -0.993 1.213 0.061
O 2.815 2.040 -2.277
C -0.485 -1.165 0.496
H 2.142 1.965 -2.957
H -0.609 3.344 -0.567
H 3.000 2.676 -0.386
H -2.162 -2.291 1.210
H -0.315 -3.586 1.991
H -3.024 1.833 0.448
C -0.094 0.120 0.087
H 0.908 -4.305 0.919
C 0.494 -2.268 0.502
H -3.739 -0.417 1.175
H -0.747 -4.012 0.340
C -1.815 -1.321 0.884
SMILES: CC(=O)c1cccc2cc(CO)[nH]c12

23
C10H10N2O
C -0.012 -0.192 0.305
H -0.824 2.900 -2.392
C 0.171 2.086 -0.674
N 0.289 -0.912 3.756
H 0.348 3.982 -1.606
C -0.505 -1.360 -2.139
C 0.157 -1.013 2.376
C -0.221 -1.590 0.238
C -0.048 0.636 -0.821
H 1.050 -0.314 4.041
H -0.699 -1.804 -3.105
O 0.368 2.579 0.430
C -0.104 -2.094 1.576
C -0.301 0.017 -2.049
C -0.468 -2.169 -1.007
H 0.323 1.081 1.925
H 0.899 2.628 -2.620
H -0.631 -3.235 -1.095
H -0.187 -3.116 1.901
N 0.216 0.130 1.615
C 0.148 2.958 -1.903
H 0.373 -1.813 4.197
H -0.342 0.615 -2.948
SMILES: CC(=O)c1cccc2cc(N)[nH]c12

31
C13H15NO2
H -1.031 2.460 0.079
H -1.564 -0.816 3.623
H 3.510 -3.264 -2.162
C 2.228 1.668 -2.777
H 3.413 -0.058 -3.278
N 0.213 -0.570 0.008
H 2.727 2.301 -3.497
C -0.679 0.352 0.524
C -1.644 -0.047 1.604
H -1.889 1.968 2.372
C -2.503 1.151 1.995
C -0.485 1.552 -0.109
C 0.979 0.020 -0.952
H -0.254 -1.404 2.600
H -3.202 0.860 2.779
H -3.110 -0.849 0.217
C -2.549 -1.173 1.093
C 2.002 -0.517 -1.742
O 1.843 -2.677 -0.775
C 2.621 0.332 -2.657
H -1.973 -2.057 0.819
C 2.371 -1.924 -1.568
O 3.366 -2.335 -2.375
H -3.257 -1.462 1.871
H 0.921 3.229 -2.093
C 0.571 1.369 -1.061
H 0.321 -1.536 0.263
C -0.868 -0.533 2.833
H -3.079 1.515 1.144
H -0.213 0.251 3.211
C 1.212 2.193 -1.988
SMILES: CC(C)(C)c1cc2cccc(C(=O)O)c2[nH]1